Geometry (computed, gas phase, Å, at the energy minimum)

25
C8H12N4O
C 2.280 -0.565 -1.674
H -2.410 -1.417 1.959
C -0.064 1.004 0.721
H -1.897 0.949 1.790
N 3.530 -0.704 -2.081
C -1.814 -1.519 1.041
C 1.882 0.250 -0.604
H 1.546 -1.135 -2.232
C 2.885 0.942 0.048
C -1.576 0.839 0.747
H -4.083 -0.141 0.614
N 4.506 -0.038 -1.455
H -0.116 -0.274 -0.816
H -0.763 -1.580 1.320
N -2.025 -0.398 0.133
C -3.427 -0.316 -0.249
H -1.986 1.683 0.188
N 0.531 0.297 -0.286
O 0.518 1.729 1.502
H 2.680 1.592 0.881
H -2.094 -2.446 0.546
H -3.725 -1.250 -0.722
H -3.567 0.493 -0.963
H 5.011 1.259 0.027
C 4.178 0.748 -0.435

Structure: CN(C)CC(=O)Nc1ccnnc1

22
C6H9FN4O2
N -2.010 3.953 0.252
N -0.066 1.048 0.257
O 1.390 1.171 -1.507
C -0.821 -2.017 -0.608
C -0.859 4.310 -0.162
C 0.675 -2.768 1.101
H -0.157 -3.267 1.594
H 1.385 -2.447 1.860
H -1.657 -2.493 -0.101
N -1.886 2.560 0.452
H -0.519 0.359 0.845
C -0.670 2.270 0.140
N 0.177 -1.610 0.374
O 0.064 3.339 -0.265
C 0.882 0.542 -0.612
H 2.109 -0.835 0.410
H -1.197 -1.145 -1.143
H 1.169 -3.492 0.439
C 1.259 -0.890 -0.273
H 1.606 -1.362 -1.200
H -0.406 -2.720 -1.342
F -0.469 5.494 -0.510

Structure: CN(C)CC(=O)Nc1nnc(F)o1

22
C5H10N6O
C 0.136 -0.192 -1.431
O 2.253 0.434 -0.475
H -1.946 -2.236 0.176
H 3.030 1.347 1.297
H -3.103 -0.991 -1.512
H -1.897 -1.396 -2.746
C -1.000 -1.946 -0.276
N 2.309 1.571 1.964
N -1.140 -0.638 -0.905
C -2.154 -0.686 -1.948
H -0.705 -2.716 -1.001
H 0.694 -0.976 -1.957
N 1.379 2.253 3.730
H -2.278 0.302 -2.387
H -0.626 0.682 0.765
H -0.032 0.622 -2.139
C 0.993 1.372 1.841
H -0.245 -1.904 0.508
N 2.531 2.130 3.173
C 1.044 0.364 -0.351
N 0.376 0.816 0.748
N 0.382 1.787 2.925

Structure: CN(C)CC(=O)Nc1nnn[nH]1